**Calculated geometry (gas phase, Å, at the energy minimum)**

CP(C)[C@H]1CC[C@H](NO)ONC1, C7H17N2O2P

Rotational constants (GHz): 1.863, 0.389, 0.344

29
C7H17N2O2P
H -0.529 0.153 -1.942
C 0.816 0.701 -0.333
C -0.219 0.234 0.698
H -1.107 -1.563 1.486
N 0.538 -1.807 -3.183
H 0.363 3.268 1.308
H -2.342 0.719 2.596
C -1.454 0.576 3.215
H 0.811 1.792 -0.353
O 0.979 -2.069 -0.922
H 1.818 0.400 -0.012
C 1.133 -1.180 -2.003
P 0.084 1.064 2.331
H -0.568 -2.952 -0.198
H -0.522 3.351 2.825
H 0.961 -2.728 -3.255
H 0.984 0.873 -2.483
H 2.220 -1.103 -2.118
H -1.354 2.810 1.354
O 1.064 -1.105 -4.324
C -0.233 -1.278 0.897
H -1.401 -0.465 3.531
N -0.351 -1.979 -0.379
H 0.666 -1.602 1.433
H -1.211 0.537 0.341
H -1.549 1.187 4.112
H 0.268 -0.812 -4.772
C 0.544 0.194 -1.752
C -0.410 2.783 1.901

CP(C)[C@H]1CC[C@@H](NO)ONC1, C7H17N2O2P

Rotational constants (GHz): 1.685, 0.437, 0.402

29
C7H17N2O2P
H 0.298 3.871 1.681
H 2.370 -0.129 -0.820
N 0.517 0.124 -1.790
C 0.201 -1.107 0.818
H 1.737 1.521 -0.886
H 1.700 2.787 1.742
C 1.460 0.475 -0.734
H 0.965 -1.872 0.658
H -1.635 -2.145 0.360
H 0.864 0.467 -2.677
H -1.591 -0.484 -0.230
C -0.995 -1.388 -0.099
N -1.667 -1.724 -2.398
C 0.803 3.048 1.177
H 1.647 0.367 1.383
H -1.352 -2.147 -4.215
O -1.535 -2.692 -3.447
H -0.121 -1.207 1.855
H -1.030 2.180 3.315
H -2.533 -1.984 -1.939
O 0.602 -1.301 -1.951
H 1.092 3.401 0.188
C -0.577 -1.909 -1.466
C 0.839 0.281 0.647
P -0.374 1.639 1.047
H 0.394 1.122 3.335
H -1.222 0.459 3.014
H -0.292 -2.964 -1.416
C -0.566 1.312 2.849

CS(=O)(=O)N1CCN(C(=O)O)CC1, C6H12N2O4S

Rotational constants (GHz): 1.770, 0.380, 0.356

25
C6H12N2O4S
H -0.018 1.399 -1.843
C -0.251 0.862 -0.928
O 1.790 0.202 -2.890
H -1.177 0.290 -1.066
O 2.717 -1.496 -1.326
N -0.585 1.096 1.471
O -1.819 0.234 3.145
C 0.501 0.178 1.767
H 0.447 2.471 0.304
H -1.318 2.442 0.084
H -0.442 -1.454 -2.815
S 1.611 -0.778 -1.871
H -0.204 -1.440 0.545
H 1.419 0.756 1.893
C -1.794 1.074 2.080
H -2.707 0.327 3.504
H 0.932 -2.473 -3.316
H 0.288 -0.354 2.687
H 0.230 -2.683 -1.692
C 0.455 -1.969 -2.480
N 0.869 -0.030 -0.617
C -0.433 1.830 0.229
C 0.684 -0.797 0.615
O -2.760 1.726 1.748
H 1.565 -1.413 0.771

CN(C)[C@H]1C[C@@H](C2CC2)C(=O)O1, C9H15NO2

Rotational constants (GHz): 2.034, 0.532, 0.472

27
C9H15NO2
H 0.227 -1.516 -3.639
C -1.569 -2.537 -2.094
H -0.138 2.254 3.260
H -1.879 -3.199 -1.288
H 1.241 -1.260 0.749
C 0.942 1.729 1.406
N -0.393 -1.783 -1.680
H 1.294 2.265 0.534
C 0.051 -0.906 -2.756
H -0.692 -0.140 -3.002
H 1.282 -0.061 -0.545
O -1.848 1.954 0.444
H -1.314 -3.146 -2.959
H 0.851 3.613 2.568
H -2.411 -1.888 -2.359
C 1.889 1.643 2.571
H 2.863 2.095 2.468
C 0.689 2.549 2.633
H 1.868 0.739 3.163
H 0.987 -0.418 -2.499
C 0.650 -0.522 0.213
C 0.053 0.561 1.103
C -1.210 0.947 0.343
C -0.578 -1.153 -0.424
H -0.289 0.119 2.046
O -1.548 -0.050 -0.506
H -1.020 -1.889 0.249

CS[C@H]1CCC[C@@H](S)C1, C7H14S2

Rotational constants (GHz): 1.773, 0.682, 0.522

23
C7H14S2
H -0.384 1.004 3.408
H 0.849 0.398 1.276
H -1.886 0.944 -2.749
C 1.676 -0.828 -1.060
C 0.756 -0.080 -2.021
H -1.334 1.225 0.402
H 2.199 -1.625 -1.590
C -1.254 0.411 3.136
S -1.093 1.965 -2.399
H 1.577 -1.909 0.814
H -1.952 1.016 2.563
H 0.683 1.755 -0.915
H 2.442 -0.141 -0.687
H 1.323 0.361 -2.840
H -1.547 -0.280 -0.483
C 0.133 -0.312 0.849
H -1.749 0.075 4.044
C -0.022 1.006 -1.288
H 0.192 -2.157 -0.241
S -0.755 -1.067 2.236
C 0.903 -1.407 0.120
C -0.798 0.426 -0.110
H 0.042 -0.781 -2.464

N#CCNC(=O)OCN, C4H7N3O2

Rotational constants (GHz): 4.199, 0.711, 0.693

16
C4H7N3O2
H 0.779 1.679 0.190
N 0.646 0.931 0.847
N -1.912 2.534 2.514
C 0.369 1.257 2.222
C 0.160 -0.246 0.339
O 0.277 -0.261 -0.995
H -0.567 -0.703 -3.437
O -0.281 -1.148 1.011
H 1.163 1.881 2.624
H 0.409 -2.315 -1.203
N -0.015 -1.438 -3.023
H 0.950 -1.318 -3.289
C -0.915 1.960 2.399
H 0.337 0.328 2.785
C -0.178 -1.504 -1.623
H -1.223 -1.638 -1.361